Bond strengths, computed (gas phase, 298.15 K, from a machine-learned potential, ±0.5 kcal/mol)

Oc1cnc(-c2ccccc2)nc1

| bond | radicals formed | bond dissociation enthalpy (kcal/mol) |
| --- | --- | --- |
| O-H | [O]c1cnc(-c2ccccc2)nc1 + [H] (hydrogen atom) | 85.7 |
| C-H | Oc1[c]nc(-c2ccccc2)nc1 + [H] (hydrogen atom) | 104.7 |
| C-O | [OH] (hydroxyl radical) + [c]1cnc(-c2ccccc2)nc1 | 111.4 |
| C-H | Oc1cnc(-c2c[c]ccc2)nc1 + [H] (hydrogen atom) | 112.6 |
| C-H | Oc1cnc(-c2cc[c]cc2)nc1 + [H] (hydrogen atom) | 112.8 |
| C-H | Oc1cnc(-c2[c]cccc2)nc1 + [H] (hydrogen atom) | 113.8 |
| C-C | Oc1cn[c]nc1 + [c]1ccccc1 (phenyl radical) | 118.4 |

Oc1cnc(Br)nc1

| bond | radicals formed | bond dissociation enthalpy (kcal/mol) |
| --- | --- | --- |
| C-Br | Oc1cn[c]nc1 + [Br] (bromine atom) | 78.2 |
| O-H | [O]c1cnc(Br)nc1 + [H] (hydrogen atom) | 89.0 |
| C-H | Oc1[c]nc(Br)nc1 + [H] (hydrogen atom) | 106.4 |
| C-O | [OH] (hydroxyl radical) + Brc1nc[c]cn1 | 111.6 |